## Conformers (computed, isolated molecules, atoms numbered as in the SMILES, hydrogens last, from a machine-learned potential, ±0.4 kJ/mol)

### CC(=O)NCOC(=O)/C=C/Cc1ccccc1

conformer,shape,ΔE (kJ/mol)
1,C1-C2-N4-C5 -174°; C2-N4-C5-O6 93°; N4-C5-O6-C7 68°; C5-O6-C7-O8 -1°; O6-C7-C9-C10 -180°,0.0
2,C1-C2-N4-C5 -172°; C2-N4-C5-O6 90°; N4-C5-O6-C7 69°; C5-O6-C7-O8 -1°; O6-C7-C9-C10 -180°,1.8
3,C1-C2-N4-C5 -172°; C2-N4-C5-O6 89°; N4-C5-O6-C7 69°; C5-O6-C7-O8 0°; O6-C7-C9-C10 3°,3.0
4,C1-C2-N4-C5 -174°; C2-N4-C5-O6 91°; N4-C5-O6-C7 68°; C5-O6-C7-O8 -1°; O6-C7-C9-C10 -1°,3.1
5,C1-C2-N4-C5 -173°; C2-N4-C5-O6 89°; N4-C5-O6-C7 69°; C5-O6-C7-O8 0°; O6-C7-C9-C10 5°,3.3

### CC(=O)NCOC(=O)/C=C\Cc1ccccc1

conformer,shape,ΔE (kJ/mol)
1,C1-C2-N4-C5 -170°; C2-N4-C5-O6 81°; N4-C5-O6-C7 68°; C5-O6-C7-O8 3°; O6-C7-C9-C10 0°,0.0
2,C1-C2-N4-C5 173°; C2-N4-C5-O6 -91°; N4-C5-O6-C7 -69°; C5-O6-C7-O8 2°; O6-C7-C9-C10 -171°,0.9
3,C1-C2-N4-C5 -175°; C2-N4-C5-O6 92°; N4-C5-O6-C7 68°; C5-O6-C7-O8 -1°; O6-C7-C9-C10 167°,1.0
4,C1-C2-N4-C5 -177°; C2-N4-C5-O6 91°; N4-C5-O6-C7 69°; C5-O6-C7-O8 -1°; O6-C7-C9-C10 179°,5.1
5,C1-C2-N4-C5 13°; C2-N4-C5-O6 76°; N4-C5-O6-C7 73°; C5-O6-C7-O8 0°; O6-C7-C9-C10 170°,8.9

### CC(=O)ONC(=S)NC(C)C

conformer,shape,ΔE (kJ/mol)
1,C1-C2-O4-N5 -176°; C2-O4-N5-C6 -121°; O4-N5-C6-S7 161°; N5-C6-N8-C9 -173°; C6-N8-C9-C10 83°; hydrogen bond N5-H···O3 2.05 Å,0.0
2,C1-C2-O4-N5 178°; C2-O4-N5-C6 122°; O4-N5-C6-S7 -160°; N5-C6-N8-C9 174°; C6-N8-C9-C10 153°; hydrogen bond N5-H···O3 2.04 Å,0.2
3,C1-C2-O4-N5 -179°; C2-O4-N5-C6 -120°; O4-N5-C6-S7 161°; N5-C6-N8-C9 -176°; C6-N8-C9-C10 153°; hydrogen bond N5-H···O3 2.04 Å,0.6
4,C1-C2-O4-N5 4°; C2-O4-N5-C6 119°; O4-N5-C6-S7 161°; N5-C6-N8-C9 -179°; C6-N8-C9-C10 152°,9.2
5,C1-C2-O4-N5 4°; C2-O4-N5-C6 119°; O4-N5-C6-S7 162°; N5-C6-N8-C9 -175°; C6-N8-C9-C10 84°,9.3

### NCN1[C@@H](CO[C@@]23NCCC[C@H]2CCc2snnc23)CC[C@@H]1O

conformer,shape,ΔE (kJ/mol)
1,H24-N1-C2-N3 153°; N1-C2-N3-C4 71°; N3-C4-C5-O6 -179°; C4-C5-O6-C7 103°; C5-O6-C7-N8 65°; O6 on C7 axial; C19 on C7 equatorial; C13 on C12 equatorial; hydrogen bond O23-H···N1 1.94 Å,0.0
2,H24-N1-C2-N3 153°; N1-C2-N3-C4 71°; N3-C4-C5-O6 -179°; C4-C5-O6-C7 103°; C5-O6-C7-N8 61°; O6 on C7 axial; C19 on C7 equatorial; C13 on C12 equatorial; hydrogen bond O23-H···N1 1.94 Å,11.8
3,H24-N1-C2-N3 -77°; N1-C2-N3-C4 50°; N3-C4-C5-O6 -180°; C4-C5-O6-C7 -176°; C5-O6-C7-N8 62°; O6 on C7 axial; C19 on C7 equatorial; C13 on C12 equatorial,24.3
4,H24-N1-C2-N3 166°; N1-C2-N3-C4 58°; N3-C4-C5-O6 -76°; C4-C5-O6-C7 -161°; C5-O6-C7-N8 61°; hydrogen bond O23-H···N1 2.01 Å,30.1
5,H24-N1-C2-N3 167°; N1-C2-N3-C4 72°; N3-C4-C5-O6 -173°; C4-C5-O6-C7 -179°; C5-O6-C7-N8 56°; hydrogen bond O23-H···N1 1.97 Å,35.7

### F/C=C/C=C/C=C\c1ccncc1

conformer,shape,ΔE (kJ/mol)
1,C2-C3-C4-C5 -180°; C4-C5-C6-C7 -177°; C6-C7-C8-C9 -142°,0.0
2,C2-C3-C4-C5 -33°; C4-C5-C6-C7 177°; C6-C7-C8-C9 141°,12.4
3,C2-C3-C4-C5 -179°; C4-C5-C6-C7 -37°; C6-C7-C8-C9 -46°,15.7
4,C2-C3-C4-C5 37°; C4-C5-C6-C7 39°; C6-C7-C8-C9 44°,28.7
5,C2-C3-C4-C5 -38°; C4-C5-C6-C7 40°; C6-C7-C8-C9 -139°,30.5

### F/C=C/C=C\C=C/c1ccncc1

conformer,shape,ΔE (kJ/mol)
1,C2-C3-C4-C5 180°; C4-C5-C6-C7 173°; C6-C7-C8-C9 144°,0.0
2,C2-C3-C4-C5 41°; C4-C5-C6-C7 -169°; C6-C7-C8-C9 37°,9.8
3,C2-C3-C4-C5 176°; C4-C5-C6-C7 -51°; C6-C7-C8-C9 -36°,11.7
4,C2-C3-C4-C5 47°; C4-C5-C6-C7 -174°; C6-C7-C8-C9 -48°,15.4